Computed heats of reaction (gas phase, 298.15 K, ±0.03 eV)

reaction	heat of reaction (eV)
OCC1CCC(C2CCC2)C1 + [H][H] (hydrogen) = CCC(C)C1CCC(CO)C1	-1.490
OCC1CCC(C2CCC2)C1 = O=CC1CCC(C2CCC2)C1 + [H][H] (hydrogen)	0.690
OCC1CCC(S)C1 + ClCl (chlorine) = OCC1CC(S)CC1Cl + Cl (hydrogen chloride)	-1.372
OCC1CCC(S)C1 + C (methane) = CC1CCC(S)C1 + CO (methanol)	0.261